Relaxed molecules: calculated positions (Å); atoms in no particular order

atom x y z
H1 -1.283 -0.090 1.034
C2 -0.566 -0.748 -0.896
H3 -1.734 3.347 -0.274
C4 3.075 0.018 -0.030
C5 0.752 -1.297 -0.429
H6 0.373 1.753 1.026
H7 0.238 1.869 -0.744
C8 -2.309 1.161 -0.419
C9 -1.655 2.394 0.241
H10 -3.297 0.854 -0.081
H11 2.479 0.859 0.317
H12 -1.286 -1.565 -0.978
N13 1.026 -2.103 0.506
H14 3.213 -0.726 0.751
H15 -1.040 -2.512 0.917
C16 -0.302 1.651 0.178
C17 -1.092 0.328 0.042
O18 1.775 0.316 -2.320
S19 2.214 -0.766 -1.402
H20 0.006 -2.187 2.310
H21 -1.992 2.516 1.270
H22 4.030 0.361 -0.419
C23 -0.039 -2.653 1.327
H24 -2.314 1.256 -1.506
H25 -0.424 -0.316 -1.887
H26 0.149 -3.716 1.462

Bonds of each atom but hydrogen, with their lengths:
C2: C5 1.502, H12 1.092, C17 1.521, H25 1.090
C4: H11 1.088, H14 1.087, S19 1.800, H22 1.087
C5: C2 1.502, N13 1.264, S19 1.835
C8: C9 1.544, H10 1.088, C17 1.545, H24 1.091
C9: H3 1.086, C8 1.544, C16 1.545, H21 1.090
N13: C5 1.264, C23 1.453
C16: H6 1.089, H7 1.091, C9 1.545, C17 1.547
C17: H1 1.093, C2 1.521, C8 1.545, C16 1.547
O18: S19 1.485
S19: C4 1.800, C5 1.835, O18 1.485
C23: N13 1.453, H15 1.091, H20 1.089, H26 1.088

Double bonds: C5=N13, O18=S19

SMILES: C/N=C(\CC1CCC1)[S@](C)=O

Atoms in the order of the SMILES: C23, N13, C5, C2, C17, C16, C9, C8, S19, C4, O18

atom x y z
C1 -1.433 0.464 -0.525
C2 0.509 -2.600 1.927
C3 -2.756 -0.004 -0.013
H4 0.317 -3.143 2.850
C5 -0.747 -0.272 -1.494
H6 0.473 -0.559 1.196
C7 0.439 1.989 -0.396
H8 -3.394 -0.367 -0.821
H9 -1.201 -1.162 -1.909
H10 1.547 -2.765 1.634
F11 3.228 0.632 -2.183
H12 -3.280 0.788 0.517
C13 0.246 -1.119 2.102
H14 -0.132 -3.010 1.148
H15 0.906 2.863 0.036
H16 -1.352 2.170 0.769
H17 1.048 -0.467 -2.653
C18 1.114 1.239 -1.350
F19 2.391 2.484 -2.885
S20 -2.606 -1.445 1.103
C21 -0.832 1.599 0.011
S22 -1.458 -0.737 2.619
H23 0.845 -0.701 2.913
C24 2.470 1.673 -1.819
F25 3.138 2.341 -0.873
C26 0.519 0.111 -1.909

Bonds of each atom but hydrogen, with their lengths:
C1: C3 1.494, C5 1.397, C21 1.392
C2: H4 1.088, H10 1.091, C13 1.514, H14 1.089
C3: C1 1.494, H8 1.092, H12 1.088, S20 1.829
C5: C1 1.397, H9 1.082, C26 1.386
C7: H15 1.081, C18 1.389, C21 1.390
F11: C24 1.338
C13: C2 1.514, H6 1.089, S22 1.821, H23 1.091
C18: C7 1.389, C24 1.499, C26 1.392
F19: C24 1.342
S20: C3 1.829, S22 2.029
C21: C1 1.392, C7 1.390, H16 1.082
S22: C13 1.821, S20 2.029
C24: F11 1.338, C18 1.499, F19 1.342, F25 1.337
F25: C24 1.337
C26: C5 1.386, H17 1.080, C18 1.392

Aromatic bonds: C1:C5, C1:C21, C5:C26, C7:C18, C7:C21, C18:C26

SMILES: CCSSCc1ccc(C(F)(F)F)cc1

Atoms in the order of the SMILES: C2, C13, S22, S20, C3, C1, C21, C7, C18, C24, F25, F19, F11, C26, C5

atom x y z
C1 0.610 -1.796 2.144
C2 -0.434 -0.467 -1.656
C3 -0.697 0.771 -2.080
P4 1.144 -1.227 0.482
C5 -1.189 1.882 -1.229
H6 -0.058 -1.172 -2.390
H7 1.646 1.093 -0.046
C8 1.516 0.526 0.875
H9 -0.134 -1.129 2.583
H10 -1.147 -0.366 0.386
F11 -0.272 2.894 -1.211
H12 2.449 0.576 1.435
H13 -1.400 1.611 -0.198
H14 -0.550 1.036 -3.120
H15 0.191 -2.799 2.072
F16 -2.327 2.409 -1.761
H17 0.724 0.988 1.469
H18 1.476 -1.842 2.804
C19 -0.543 -0.998 -0.266
H20 -1.004 -1.988 -0.291

Bonds of each atom but hydrogen, with their lengths:
C1: P4 1.836, H9 1.091, H15 1.089, H18 1.090
C2: C3 1.335, H6 1.085, C19 1.492
C3: C2 1.335, C5 1.483, H14 1.083
P4: C1 1.836, C8 1.835, C19 1.860
C5: C3 1.483, F11 1.366, H13 1.087, F16 1.362
C8: P4 1.835, H7 1.089, H12 1.089, H17 1.092
F11: C5 1.366
F16: C5 1.362
C19: C2 1.492, P4 1.860, H10 1.091, H20 1.092

Double bond: C2=C3

SMILES: CP(C)C/C=C\C(F)F

Atoms in the order of the SMILES: C8, P4, C1, C19, C2, C3, C5, F11, F16

atom x y z
H1 -0.081 -0.076 -3.719
C2 0.085 -0.063 -1.610
H3 -1.550 0.466 0.544
H4 1.930 -0.581 -0.628
H5 1.569 -0.547 -3.032
C6 0.547 -0.238 -2.856
H7 1.253 -0.331 1.628
H8 -0.942 0.247 -1.473
C9 0.909 -0.276 -0.436
C10 -0.792 0.264 1.290
H11 -2.187 0.716 2.834
Br12 -0.077 0.135 4.052
C13 0.526 -0.134 0.851
C14 -1.188 0.416 2.560

Bonds of each atom but hydrogen, with their lengths:
C2: C6 1.340, H8 1.081, C9 1.450
C6: H1 1.080, C2 1.340, H5 1.082
C9: C2 1.450, H4 1.083, C13 1.350
C10: H3 1.083, C13 1.445, C14 1.339
Br12: C14 1.881
C13: H7 1.082, C9 1.350, C10 1.445
C14: C10 1.339, H11 1.078, Br12 1.881

Double bonds: C2=C6, C9=C13, C10=C14

SMILES: C=C/C=C\C=C/Br

Atoms in the order of the SMILES: C6, C2, C9, C13, C10, C14, Br12

atom x y z
H1 0.577 1.438 -1.874
O2 0.960 2.000 -1.193
H3 0.270 -2.919 -1.254
O4 1.657 3.647 0.803
C5 0.776 0.111 0.341
B6 0.923 2.564 1.158
O7 0.622 2.324 2.462
C8 0.406 1.559 0.050
H9 1.116 -2.566 0.281
H10 -2.474 -1.488 -1.027
H11 -0.689 1.619 0.004
H12 0.419 -0.187 1.329
C13 0.262 -2.317 -0.347
C14 0.237 -0.851 -0.689
H15 1.779 3.643 -0.153
H16 0.973 3.002 3.043
O17 -0.235 -0.474 -1.747
C18 -2.476 -2.496 -0.622
S19 -1.208 -2.696 0.642
H20 -3.426 -2.690 -0.131
H21 -2.331 -3.217 -1.423
H22 1.865 -0.008 0.348

Bonds of each atom but hydrogen, with their lengths:
O2: H1 0.962, C8 1.431
O4: B6 1.356, H15 0.964
C5: C8 1.523, H12 1.092, C14 1.509, H22 1.096
B6: O4 1.356, O7 1.360, C8 1.583
O7: B6 1.360, H16 0.959
C8: O2 1.431, C5 1.523, B6 1.583, H11 1.098
C13: H3 1.089, H9 1.089, C14 1.506, S19 1.812
C14: C5 1.509, C13 1.506, O17 1.218
O17: C14 1.218
C18: H10 1.086, S19 1.802, H20 1.087, H21 1.087
S19: C13 1.812, C18 1.802

Double bond: C14=O17

SMILES: CSCC(=O)C[C@H](O)B(O)O

Atoms in the order of the SMILES: C18, S19, C13, C14, O17, C5, C8, O2, B6, O7, O4

atom x y z
C1 0.873 -0.297 0.264
H2 -2.398 0.658 1.016
H3 -0.131 1.594 0.501
H4 0.489 -1.300 -1.571
F5 0.205 0.681 -1.807
C6 -0.185 0.576 0.892
H7 -0.024 0.613 1.970
O8 1.645 -0.959 0.917
H9 1.961 -0.286 -1.574
C10 0.926 -0.356 -1.246
O11 -1.790 -0.975 0.018
C12 -1.571 0.047 0.618

Bonds of each atom but hydrogen, with their lengths:
C1: C6 1.509, O8 1.209, C10 1.512
F5: C10 1.382
C6: C1 1.509, H3 1.092, H7 1.091, C12 1.509
O8: C1 1.209
C10: C1 1.512, H4 1.090, F5 1.382, H9 1.088
O11: C12 1.205
C12: H2 1.103, C6 1.509, O11 1.205

Double bonds: C1=O8, O11=C12

SMILES: O=CCC(=O)CF

Atoms in the order of the SMILES: O11, C12, C6, C1, O8, C10, F5